Bond strengths of FC(F)(F)C1CN(Cc2ccccc2)CCO1 (calculated, gas phase, 298.15 K, ±0.03 eV)

| bond | radicals formed | bond dissociation enthalpy (eV) |
| --- | --- | --- |
| C-N | FC(F)(F)C1C[N]CCO1 + benzyl radical ([CH2]c1ccccc1) | 2.964 |
| C-H | FC(F)(F)C1CN([CH]c2ccccc2)CCO1 + hydrogen atom ([H]) | 3.621 |
| C-H | FC(F)(F)C1[CH]N(Cc2ccccc2)CCO1 + hydrogen atom ([H]) | 3.965 |
| C-H | FC(F)(F)C1CN(Cc2ccccc2)[CH]CO1 + hydrogen atom ([H]) | 4.048 |
| C-C | F[C](F)F + [CH]1CN(Cc2ccccc2)CCO1 | 4.083 |
| C-C | [CH2]N1CCOC(C(F)(F)F)C1 + phenyl radical ([c]1ccccc1) | 4.095 |
| C-H | FC(F)(F)[C]1CN(Cc2ccccc2)CCO1 + hydrogen atom ([H]) | 4.095 |
| C-H | FC(F)(F)C1CN(Cc2ccccc2)C[CH]O1 + hydrogen atom ([H]) | 4.154 |
| C-H | FC(F)(F)C1CN(Cc2c[c]ccc2)CCO1 + hydrogen atom ([H]) | 4.793 |
| C-H | FC(F)(F)C1CN(Cc2[c]cccc2)CCO1 + hydrogen atom ([H]) | 4.832 |
| C-H | FC(F)(F)C1CN(Cc2cc[c]cc2)CCO1 + hydrogen atom ([H]) | 4.895 |
| C-F | fluorine atom ([F]) + F[C](F)C1CN(Cc2ccccc2)CCO1 | 5.434 |